Geometry of NC(=O)[C@H]1C[C@@H]1CCl, C5H8ClNO (calculated, gas phase, Å, at the energy minimum):

Rotational constants (GHz): 2.852, 0.965, 0.811

16
NC(=O)[C@H]1C[C@@H]1CCl
N -1.4474 1.2790 1.8578
C -1.1205 1.1277 0.5449
O -1.3525 1.9828 -0.2893
C -0.4739 -0.1675 0.1966
C -0.6414 -0.6506 -1.2210
C 0.6712 -0.0908 -0.7815
C 1.8224 -1.0188 -0.5869
Cl 2.8850 -0.4699 0.7494
H -1.7569 2.1891 2.1478
H -1.0646 0.6641 2.5504
H -0.3939 -0.9114 0.9775
H -0.7175 -1.7175 -1.3686
H -1.2508 -0.0290 -1.8580
H 0.9069 0.9064 -1.1253
H 1.4849 -2.0175 -0.3216
H 2.4489 -1.0761 -1.4721